Relaxed molecules, calculated positions (Å). Atoms in no particular order

Positions:
H1 -1.815 -0.491 -0.265
H2 -1.885 -3.357 0.922
H3 0.693 1.664 -2.475
C4 1.119 -0.323 -0.753
H5 0.005 -1.996 1.738
C6 -1.670 -1.164 0.566
H7 -0.276 3.892 -2.028
H8 1.905 -0.303 -1.502
C9 -0.156 3.178 -1.228
H10 -0.664 2.883 2.115
C11 -0.545 3.518 0.069
C12 -1.481 -2.618 0.247
C13 0.790 -1.514 -0.231
C14 -1.102 4.813 0.334
C15 0.387 1.926 -1.472
H16 -1.497 -2.895 -0.798
H17 0.922 -3.461 -1.135
H18 0.294 0.652 1.664
N19 -1.555 5.857 0.546
C20 0.530 0.988 -0.444
C21 -0.315 -1.785 0.725
C22 1.578 -2.737 -0.648
N23 2.627 -3.904 1.453
C24 -0.380 2.604 1.111
C25 2.175 -3.400 0.517
H26 2.373 -2.475 -1.344
C27 0.154 1.351 0.853
H28 -2.212 -0.903 1.462

Bonds of each atom but hydrogen, with their lengths:
C4: H8 1.086, C13 1.341, C20 1.470
C6: H1 1.079, C12 1.501, C21 1.499, H28 1.079
C9: H7 1.079, C11 1.396, C15 1.386
C11: C9 1.396, C14 1.434, C24 1.396
C12: H2 1.079, C6 1.501, H16 1.081, C21 1.511
C13: C4 1.341, C21 1.486, C22 1.513
C14: C11 1.434, N19 1.158
C15: H3 1.081, C9 1.386, C20 1.399
N19: C14 1.158
C20: C4 1.470, C15 1.399, C27 1.398
C21: H5 1.083, C6 1.499, C12 1.511, C13 1.486
C22: C13 1.513, H17 1.092, C25 1.467, H26 1.089
N23: C25 1.155
C24: H10 1.080, C11 1.396, C27 1.386
C25: C22 1.467, N23 1.155
C27: H18 1.080, C20 1.398, C24 1.386

Double bond: C4=C13
Triple bonds: C14#N19, N23#C25
Aromatic bonds: C9:C11, C9:C15, C11:C24, C15:C20, C20:C27, C24:C27

SMILES: N#CC/C(=C/c1ccc(C#N)cc1)C1CC1

Atoms in the order of the SMILES: N23, C25, C22, C13, C4, C20, C27, C24, C11, C14, N19, C9, C15, C21, C12, C6


Positions:
H1 -0.314 -0.894 2.949
C2 0.941 1.992 -0.250
H3 -0.816 -1.582 0.158
C4 0.210 -1.524 -0.182
H5 -2.085 1.240 1.635
C6 0.318 2.993 -1.174
O7 2.121 1.757 -0.168
H8 1.954 -0.582 0.227
C9 -0.296 -2.973 -2.051
H10 1.096 3.565 -1.664
C11 -0.585 -0.093 2.274
H12 1.344 0.756 1.924
C13 0.523 0.322 1.356
H14 -0.278 2.463 -1.916
H15 -0.349 3.650 -0.620
H16 -1.694 -4.260 -3.293
H17 1.623 -2.100 -1.636
C18 -1.037 -3.659 -2.715
N19 1.057 -0.791 0.634
C20 0.598 -2.169 -1.294
O21 0.007 1.358 0.483
H22 -2.536 0.088 3.014
C23 -1.801 0.443 2.306

Bonds of each atom but hydrogen, with their lengths:
C2: C6 1.498, O7 1.206, O21 1.346
C4: H3 1.082, N19 1.386, C20 1.343
C6: C2 1.498, H10 1.083, H14 1.089, H15 1.088
O7: C2 1.206
C9: C18 1.209, C20 1.421
C11: H1 1.082, C13 1.498, C23 1.329
C13: C11 1.498, H12 1.089, N19 1.430, O21 1.450
C18: C9 1.209, H16 1.062
N19: C4 1.386, H8 1.007, C13 1.430
C20: C4 1.343, C9 1.421, H17 1.083
O21: C2 1.346, C13 1.450
C23: H5 1.080, C11 1.329, H22 1.081

Double bonds: C2=O7, C4=C20, C11=C23
Triple bond: C9#C18

SMILES: C#C/C=C/N[C@H](C=C)OC(C)=O

Atoms in the order of the SMILES: C18, C9, C20, C4, N19, C13, C11, C23, O21, C2, C6, O7


Positions:
N1 3.383 -1.260 -2.585
H2 2.318 0.987 -0.323
C3 3.350 -0.215 -1.749
C4 -3.534 0.438 1.994
O5 -2.537 0.007 1.179
C6 -1.802 1.798 2.290
C7 -3.143 1.529 2.698
H8 0.264 -2.387 -2.013
C9 1.096 -0.654 -1.039
C10 -0.113 -0.391 -0.263
H11 0.522 1.320 0.807
C12 -0.274 0.614 0.616
C13 2.255 0.125 -0.971
C14 1.128 -1.744 -1.911
H15 2.308 -2.845 -3.326
H16 4.251 0.383 -1.704
C17 -1.478 0.846 1.368
H18 -0.938 -1.075 -0.422
H19 -4.445 -0.129 1.958
H20 -1.156 2.587 2.632
C21 2.276 -2.001 -2.649
H22 -3.735 2.068 3.416

Bonds of each atom but hydrogen, with their lengths:
N1: C3 1.339, C21 1.334
C3: N1 1.339, C13 1.386, H16 1.082
C4: O5 1.358, C7 1.356, H19 1.074
O5: C4 1.358, C17 1.364
C6: C7 1.427, C17 1.364, H20 1.076
C7: C4 1.356, C6 1.427, H22 1.075
C9: C10 1.460, C13 1.398, C14 1.396
C10: C9 1.460, C12 1.345, H18 1.083
C12: C10 1.345, H11 1.081, C17 1.438
C13: H2 1.080, C3 1.386, C9 1.398
C14: H8 1.082, C9 1.396, C21 1.389
C17: O5 1.364, C6 1.364, C12 1.438
C21: N1 1.334, C14 1.389, H15 1.082

Double bond: C10=C12
Aromatic bonds: N1:C3, N1:C21, C3:C13, C4:O5, C4:C7, O5:C17, C6:C7, C6:C17, C9:C13, C9:C14, C14:C21

SMILES: C(=C\c1ccco1)/c1ccncc1

Atoms in the order of the SMILES: C10, C12, C17, C6, C7, C4, O5, C9, C14, C21, N1, C3, C13


Positions:
C1 -0.778 2.243 -0.290
H2 -0.684 -0.396 -2.239
C3 -3.341 0.776 0.522
H4 3.786 -1.496 0.922
Si5 -1.598 0.578 -0.117
H6 1.010 -1.468 1.927
C7 1.531 -0.697 -0.059
H8 1.104 -2.447 -1.334
H9 -2.084 -1.302 -1.663
H10 -3.348 1.258 1.500
C11 0.583 -0.904 1.103
H12 -1.213 -0.694 2.071
H13 -2.299 0.255 -2.460
H14 1.029 -0.128 -0.839
C15 -0.677 -0.455 1.154
C16 2.720 0.155 0.385
C17 -1.663 -0.301 -1.769
H18 -3.838 -0.191 0.621
N19 3.714 -0.498 1.031
H20 -3.935 1.388 -0.156
O21 2.700 1.358 0.208
O22 2.753 -2.781 -0.241
H23 -0.845 2.795 0.649
H24 0.281 2.155 -0.534
H25 -1.267 2.837 -1.065
H26 4.527 0.041 1.270
C27 1.836 -2.077 -0.598

Bonds of each atom but hydrogen, with their lengths:
C1: Si5 1.864, H23 1.091, H24 1.090, H25 1.092
C3: Si5 1.867, H10 1.090, H18 1.092, H20 1.090
Si5: C1 1.864, C3 1.867, C15 1.879, C17 1.872
C7: C11 1.514, H14 1.088, C16 1.529, C27 1.513
C11: H6 1.086, C7 1.514, C15 1.339
C15: Si5 1.879, C11 1.339, H12 1.089
C16: C7 1.529, N19 1.353, O21 1.216
C17: H2 1.090, Si5 1.872, H9 1.091, H13 1.091
N19: H4 1.007, C16 1.353, H26 1.004
O21: C16 1.216
O22: C27 1.210
C27: C7 1.513, H8 1.102, O22 1.210

Double bonds: C11=C15, C16=O21, O22=C27

SMILES: C[Si](C)(C)/C=C\[C@H](C=O)C(N)=O

Atoms in the order of the SMILES: C3, Si5, C17, C1, C15, C11, C7, C27, O22, C16, N19, O21


Positions:
H1 2.756 -1.926 0.366
H2 0.947 -0.244 -2.905
O3 -0.589 1.690 0.882
H4 -0.392 -2.852 2.247
H5 -2.476 3.463 -1.476
O6 -0.091 3.917 -0.108
H7 2.707 -2.273 2.097
H8 -0.859 -1.182 2.591
H9 -0.211 -2.316 -0.262
C10 2.119 -2.265 1.180
C11 0.097 -1.309 0.049
C12 -2.385 2.780 -0.637
H13 -0.457 -1.260 -2.429
H14 1.217 -0.351 1.552
H15 1.814 -3.293 0.969
H16 -0.789 -0.690 0.192
H17 -2.777 1.795 -0.877
C18 -0.010 -1.851 2.458
C19 0.896 -1.371 1.332
C20 0.209 -0.448 -2.129
H21 0.536 -1.897 3.399
H22 -2.874 3.187 0.244
H23 1.070 1.698 -1.409
O24 0.912 -0.743 -0.982
H25 -0.061 2.589 -2.479
O26 -0.654 0.673 -1.982
C27 0.024 1.858 -1.673
S28 -0.682 2.614 -0.209

Bonds of each atom but hydrogen, with their lengths:
O3: S28 1.433
O6: S28 1.434
C10: H1 1.088, H7 1.089, H15 1.093, C19 1.523
C11: H9 1.098, H16 1.090, C19 1.513, O24 1.431
C12: H5 1.086, H17 1.087, H22 1.087, S28 1.764
C18: H4 1.092, H8 1.089, C19 1.523, H21 1.089
C19: C10 1.523, C11 1.513, H14 1.092, C18 1.523
C20: H2 1.090, H13 1.092, O24 1.377, O26 1.422
O24: C11 1.431, C20 1.377
O26: C20 1.422, C27 1.400
C27: H23 1.091, H25 1.091, O26 1.400, S28 1.793
S28: O3 1.433, O6 1.434, C12 1.764, C27 1.793

Double bonds: O3=S28, O6=S28

SMILES: CC(C)COCOCS(C)(=O)=O

Atoms in the order of the SMILES: C18, C19, C10, C11, O24, C20, O26, C27, S28, C12, O3, O6


Positions:
C1 -0.785 -1.562 -1.523
H2 0.267 2.766 0.612
C3 0.219 -0.942 -0.545
C4 0.360 1.313 2.276
H5 -0.549 1.696 2.713
O6 0.676 -1.591 0.385
H7 -1.018 -3.286 -0.243
C8 0.853 1.946 1.007
H9 -2.242 -0.144 -1.650
H10 2.140 1.660 -0.688
C11 1.576 2.201 2.299
N12 0.561 0.328 -0.827
H13 -0.189 -2.114 -2.254
C14 -1.637 -2.563 -0.758
H15 -2.281 -2.061 -0.041
H16 2.537 1.727 2.432
C17 1.512 1.069 -0.021
N18 -1.524 -0.538 -2.248
H19 0.513 0.248 2.377
H20 0.091 0.749 -1.613
H21 1.485 3.177 2.748
H22 -2.005 -0.961 -3.030
H23 2.142 0.334 0.479
Cl24 -2.701 -3.454 -1.884

Bonds of each atom but hydrogen, with their lengths:
C1: C3 1.533, H13 1.093, C14 1.521, N18 1.456
C3: C1 1.533, O6 1.223, N12 1.345
C4: H5 1.079, C8 1.501, C11 1.506, H19 1.081
O6: C3 1.223
C8: H2 1.083, C4 1.501, C11 1.502, C17 1.503
C11: C4 1.506, C8 1.502, H16 1.080, H21 1.078
N12: C3 1.345, C17 1.450, H20 1.008
C14: C1 1.521, H7 1.082, H15 1.087, Cl24 1.787
C17: C8 1.503, H10 1.090, N12 1.450, H23 1.090
N18: C1 1.456, H9 1.014, H22 1.011
Cl24: C14 1.787

Double bond: C3=O6

SMILES: N[C@H](CCl)C(=O)NCC1CC1

Atoms in the order of the SMILES: N18, C1, C14, Cl24, C3, O6, N12, C17, C8, C4, C11


Positions:
H1 2.714 0.468 4.248
H2 -3.342 -0.623 -1.470
C3 0.597 -1.384 0.343
H4 2.572 -2.135 -0.027
H5 -0.815 -2.181 -2.755
H6 1.867 1.895 3.660
C7 -0.147 -0.499 1.122
C8 1.845 0.231 2.300
H9 3.658 -0.724 1.666
C10 -1.257 -0.261 -1.819
C11 1.975 -1.450 0.562
C12 -0.288 0.717 -2.043
H13 -3.964 1.792 -1.525
C14 -0.880 -1.702 -1.785
C15 -2.581 0.130 -1.639
F16 -2.288 3.714 -1.905
H17 -0.130 0.975 2.672
H18 0.648 -3.072 -0.999
H19 0.745 0.424 -2.168
N20 -1.418 -2.594 -0.750
H21 -1.216 -0.406 0.982
C22 0.011 -2.244 -0.716
C23 2.588 -0.653 1.519
H24 -1.903 -2.035 -0.055
C25 -2.942 1.473 -1.666
C26 -0.628 2.063 -2.079
C27 -1.953 2.413 -1.884
H28 0.111 2.833 -2.237
H29 3.451 1.473 3.008
C30 2.504 1.066 3.360
C31 0.470 0.294 2.084

Bonds of each atom but hydrogen, with their lengths:
C3: C7 1.394, C11 1.397, C22 1.485
C7: C3 1.394, H21 1.082, C31 1.391
C8: C23 1.394, C30 1.502, C31 1.393
C10: C12 1.395, C14 1.490, C15 1.392
C11: C3 1.397, H4 1.083, C23 1.388
C12: C10 1.395, H19 1.081, C26 1.389
C14: H5 1.084, C10 1.490, N20 1.468, C22 1.493
C15: H2 1.084, C10 1.392, C25 1.391
F16: C27 1.344
N20: C14 1.468, C22 1.472, H24 1.015
C22: C3 1.485, C14 1.493, H18 1.082, N20 1.472
C23: C8 1.394, H9 1.082, C11 1.388
C25: H13 1.080, C15 1.391, C27 1.382
C26: C12 1.389, C27 1.384, H28 1.079
C27: F16 1.344, C25 1.382, C26 1.384
C30: H1 1.091, H6 1.088, C8 1.502, H29 1.089
C31: C7 1.391, C8 1.393, H17 1.081

Aromatic bonds: C3:C7, C3:C11, C7:C31, C8:C23, C8:C31, C10:C12, C10:C15, C11:C23, C12:C26, C15:C25, C25:C27, C26:C27

SMILES: Cc1ccc([C@H]2N[C@H]2c2ccc(F)cc2)cc1

Atoms in the order of the SMILES: C30, C8, C31, C7, C3, C22, N20, C14, C10, C15, C25, C27, F16, C26, C12, C11, C23